# Calculated conformers of O=C[C@@H]1C=CCC[C@@H]1[C@@H]1CO1 (isolated molecules, atoms numbered as in the SMILES, hydrogens last, from a machine-learned potential, ±0.1 kcal/mol)

conformer: shape | relative energy (kcal/mol)
1: O1-C2-C3-C4 -3°; C7-C8-C9-C10 -106° | 0.00
2: O1-C2-C3-C4 0°; C7-C8-C9-C10 136° | 0.01
3: O1-C2-C3-C4 122°; C7-C8-C9-C10 150° | 0.11
4: O1-C2-C3-C4 -103°; C7-C8-C9-C10 25° | 1.06